Calculated tautomers (gas phase, 298.15 K, ±0.4 kcal/mol)

{"tautomer_a": "COC(=O)c1cccc(OCC(=N)O)c1", "tautomer_b": "COC(=O)c1cccc(OCC(N)=O)c1", "delta_h_a_to_b_kcal_per_mol": -11.8, "delta_g_a_to_b_kcal_per_mol": -11.8, "b_at_equilibrium": ">99"}
{"tautomer_a": "COC(=O)c1cccc(OC=C(N)O)c1", "tautomer_b": "COC(=O)c1cccc(OCC(N)=O)c1", "delta_h_a_to_b_kcal_per_mol": -23.8, "delta_g_a_to_b_kcal_per_mol": -23.7, "b_at_equilibrium": ">99"}
{"tautomer_a": "CC(O)=C(NN)C(=O)O", "tautomer_b": "CC(=O)C(NN)C(=O)O", "delta_h_a_to_b_kcal_per_mol": -1.2, "delta_g_a_to_b_kcal_per_mol": -2.6, "b_at_equilibrium": 99}
{"tautomer_a": "C=C(O)C(NN)=C(O)O", "tautomer_b": "CC(=O)C(NN)C(=O)O", "delta_h_a_to_b_kcal_per_mol": -29.5, "delta_g_a_to_b_kcal_per_mol": -30.1, "b_at_equilibrium": ">99"}
{"tautomer_a": "C=C(O)C(NN)C(=O)O", "tautomer_b": "CC(=O)C(NN)C(=O)O", "delta_h_a_to_b_kcal_per_mol": -10.6, "delta_g_a_to_b_kcal_per_mol": -11.4, "b_at_equilibrium": ">99"}
{"tautomer_a": "CC(=O)C(NN)=C(O)O", "tautomer_b": "CC(=O)C(NN)C(=O)O", "delta_h_a_to_b_kcal_per_mol": -7.4, "delta_g_a_to_b_kcal_per_mol": -8.9, "b_at_equilibrium": ">99"}